Car of single atoms of H and N, H22N4, calculated

Start (Å):
H -3.21 0.05 -0.06
H -2.24 0.02 -0.01
H -1.29 0.04 -0.06
H -0.33 0.04 -0.08
H 0.66 0.04 -0.08
H 1.43 0.07 -0.01
H 2.42 0.00 0.01
H 3.25 0.05 0.03
H 3.12 1.18 -0.06
H 2.46 1.28 0.03
H 1.57 1.37 0.01
H 1.03 2.24 -0.04
H 0.35 2.53 -0.01
H -0.70 2.56 -0.03
H -1.37 2.27 -0.08
H -1.77 1.51 -0.08
H -2.53 1.15 -0.06
H -3.19 0.86 -0.11
N -1.02 -0.97 -0.04
N -2.88 -0.91 0.01
N -2.29 -1.71 0.09
N -1.40 -1.76 -0.03
H 2.83 -0.97 0.01
H 0.98 -0.92 0.00
H 1.44 -1.63 -0.02
H 2.41 -1.79 0.01

Relaxed: 11 H2 (hydrogen) and 2 N2 (nitrogen)
Energy released: 65.8 eV, ±2%

Relaxed positions (Å):
H -18.14 2.13 0.22
H -9.10 -1.85 0.02
H -9.48 -2.18 -0.52
H 0.55 -1.10 -1.20
H 1.28 -1.14 -1.12
H 8.50 3.18 -0.21
H 14.07 -4.26 -0.16
H 14.80 -4.19 -0.10
H 16.93 7.08 -0.09
H 16.19 7.13 -0.14
H 9.10 2.95 0.17
H 2.64 10.92 0.80
H 2.26 11.55 0.69
H -4.64 12.84 0.31
H -5.37 12.74 0.37
H -10.71 7.25 0.08
H -10.10 6.83 0.14
H -18.43 2.81 0.20
N -6.64 -4.46 -0.14
N -11.80 -4.39 0.28
N -11.81 -5.46 0.48
N -5.85 -5.21 -0.16
H 13.86 -13.61 -0.07
H 3.77 -9.17 -0.25
H 4.40 -9.54 -0.18
H 13.46 -14.24 -0.06

House of single atoms of Al and O, Al8O8

Start (Å):
O -3.47 -0.04 0.00
Al -1.79 0.12 -0.05
O -0.17 -0.18 -0.07
Al 1.34 -0.11 -0.10
O 2.97 0.05 -0.01
Al 3.45 1.25 0.03
O 3.42 2.80 0.01
Al 3.41 4.39 0.00
O 2.46 5.63 0.02
Al 1.24 6.60 -0.05
O 0.08 7.74 -0.09
Al -0.89 6.92 -0.04
O -2.20 5.79 0.01
Al -3.24 4.65 -0.05
O -3.40 3.19 0.06
Al -3.43 1.46 0.09

Relaxed: Al8O8
Energy released: 22.0 eV, ±2%

Relaxed positions (Å):
O -1.92 2.45 0.96
Al -1.71 0.88 0.18
O -0.25 0.49 -0.51
Al 0.87 1.76 -0.86
O 2.15 2.37 0.29
Al 3.29 2.07 -1.08
O 4.56 3.19 -1.09
Al 4.29 4.79 -0.53
O 2.73 5.09 0.05
Al 1.44 4.06 0.49
O 0.05 3.33 -0.80
Al -0.99 4.03 0.51
O -2.36 5.03 0.21
Al -4.02 5.05 0.43
O -4.69 3.49 0.75
Al -3.65 2.18 0.74

Stick-man of single atoms of Ca and F, Ca10F8

Start (Å):
Ca (2.45, -0.05, -0.03); Ca (1.17, 2.04, 0.11); Ca (-1.18, 2.04, 0.12); Ca (-2.37, 0.04, -0.00); Ca (-1.21, -2.15, -0.03); Ca (1.23, -2.12, -0.01); F (-0.03, -7.27, 0.06); F (-0.04, -9.62, 0.01); Ca (-5.64, -2.19, -0.00); Ca (-3.40, -3.17, -0.00); Ca (3.22, -4.47, -0.07); Ca (5.58, -4.18, -0.09); F (-3.95, -16.04, -0.02); F (-2.80, -14.22, -0.03); F (-1.73, -12.30, 0.05); F (1.78, -12.38, 0.05); F (2.87, -14.20, 0.03); F (4.12, -16.12, -0.10)

Relaxed: Ca10F6 and F2
Energy released: 57.3 eV, ±2%

Heated to 2200 K, 1.5 ps at each temperature: Ca10F8

Wheel of single atoms of O and Si, Si12O15

Start (Å):
Si 4.87 0.02 0.05
O 4.35 1.57 -0.05
O 3.55 3.01 -0.03
O 2.42 4.14 -0.08
O 0.90 4.61 -0.03
O -0.82 4.54 -0.03
O -2.44 4.25 0.08
O -3.49 3.02 -0.08
Si -4.43 1.61 -0.05
O -4.74 0.00 0.00
Si -4.51 -1.60 -0.04
Si -3.63 -2.97 -0.03
O -2.29 -4.11 -0.07
Si -0.85 -4.57 -0.15
Si 0.77 -4.67 0.02
Si 2.47 -4.19 0.03
O 3.61 -3.04 0.09
O 4.40 -1.66 -0.04
Si -3.06 0.02 0.07
O -1.58 -0.07 -0.02
Si -0.10 0.01 0.00
Si 1.54 -0.07 0.02
O 3.22 -0.04 -0.07
O -0.06 -3.16 -0.05
O -0.06 -1.59 0.05
Si 0.02 1.66 -0.07
Si 0.04 3.24 0.06

Relaxed: Si12O13 and O2
Energy released: 76.4 eV, ±2%